Computed bonds broken and formed (gas phase, 298.15 K, bond dissociation enthalpies in kJ/mol, from a machine-learned potential, ±3 kJ/mol):

CC(=O)NCC(O)CCc1ccccc1 + ammonia (N) → aminomethylbenzene (NCc1ccccc1) + CC(=O)NCC(C)O: ΔH 49.7 kJ/mol
  broken: C-C in CC(=O)NCC(O)CCc1ccccc1 336.1, N-H in ammonia (N) 448.6
  formed: C-N in aminomethylbenzene (NCc1ccccc1) 305.6, C-H in CC(=O)NCC(C)O 429.4